Acidities (computed, gas phase, 298.15 K, ±1.8 kJ/mol):

**Nc1nc(Br)no1**

{"ion_formed": "[NH-]c1nc(Br)no1", "atom": "N", "deprotonation_enthalpy_kj_per_mol": 1415.4}

**CSSCC(C)=O**

{"ion_formed": "CSS[CH-]C(C)=O", "atom": "C", "deprotonation_enthalpy_kj_per_mol": 1452.0}
{"ion_formed": "[CH2-]C(=O)CSSC", "atom": "C", "deprotonation_enthalpy_kj_per_mol": 1494.4}